# Tautomeric equilibria (computed, isolated molecules, 298.15 K, from a machine-learned potential, ±1.9 kJ/mol)

| tautomer A | tautomer B | ΔH (A to B) (kJ/mol) | ΔG (A to B) (kJ/mol) |
| --- | --- | --- | --- |
| CC(C)N1CC(F)CC1=O | CC(C)N1CC(F)C=C1O | 105.8 | 105.8 |
| CC(C)N1CC(N)CC1=O | CC(C)N1CC(N)C=C1O | 114.6 | 114.8 |
| CC(C)N1CC(O)CC1=O | CC(C)N1CC(O)C=C1O | 107.2 | 107.6 |
| CC(C)N1CC(S)CC1=O | CC(C)N1CC(S)C=C1O | 115.7 | 115.3 |